## Bond dissociation enthalpy by substituent (calculated, gas phase, 298.15 K, machine-learned potential, ±0.03 eV)

substituent: molecule; product; bond dissociation enthalpy (eV)
trifluoromethyl: O=CCC(CF)CC(F)(F)F; [CH2]C=O + FC[CH]CC(F)(F)F; 3.564
H: CC(CF)CC=O; C[CH]CF + [CH2]C=O; 3.575
chloromethyl: O=CCC(CF)CCCl; [CH2]C=O + FC[CH]CCCl; 3.592
2-hydroxyethyl: O=CCC(CF)CCCO; [CH2]C=O + OCCC[CH]CF; 3.657
phenoxy: O=CCC(CF)COc1ccccc1; [CH2]C=O + FC[CH]COc1ccccc1; 3.663

cyclopropyl: CSCNC(=O)NCC1CC1; CSCNC(=O)[N]CC1CC1 + [H]; 4.420
benzyl: CSCNC(=O)NCCc1ccccc1; CSCNC(=O)[N]CCc1ccccc1 + [H]; 4.480
bromo: CSCNC(=O)NCBr; CSCNC(=O)[N]CBr + [H]; 4.499
dimethylamino: CSCNC(=O)NCN(C)C; CSCNC(=O)[N]CN(C)C + [H]; 4.566
nitro: CSCNC(=O)NC[N+](=O)[O-]; CSCNC(=O)[N]C[N+](=O)[O-] + [H]; 4.671

carbamoyl: CC(=O)Nc1ccc(C(N)=O)cc1; CC(=O)Nc1c[c]c(C(N)=O)cc1 + [H]; 4.797
methoxy: COc1ccc(NC(C)=O)cc1; COc1[c]cc(NC(C)=O)cc1 + [H]; 4.877
peroxycarboxy: CC(=O)Nc1ccc(C(=O)OO)cc1; CC(=O)Nc1c[c]c(C(=O)OO)cc1 + [H]; 4.936
methylsulfonyl: CC(=O)Nc1ccc(S(C)(=O)=O)cc1; CC(=O)Nc1c[c]c(S(C)(=O)=O)cc1 + [H]; 4.954
dimethoxyphosphoryloxy: COP(=O)(OC)Oc1ccc(NC(C)=O)cc1; COP(=O)(OC)Oc1[c]cc(NC(C)=O)cc1 + [H]; 4.979